Computed geometry (gas phase, Å, at the energy minimum)

COC[Si](C)(C)c1cnoc1CCF, C9H16FNO2Si:

30
COC[Si](C)(C)c1cnoc1CCF C9H16FNO2Si
C -1.044 -3.485 -2.123
O -0.443 -2.301 -1.650
C -0.454 -2.233 -0.231
Si 0.408 -0.643 0.307
C 0.379 -0.575 2.171
C 2.147 -0.664 -0.348
C -0.552 0.763 -0.441
C -1.159 0.788 -1.740
N -1.746 1.920 -2.015
O -1.548 2.714 -0.886
C -0.845 2.011 0.023
C -0.515 2.761 1.266
C 0.862 3.389 1.212
F 1.827 2.388 1.203
H -0.511 -4.367 -1.755
H -1.001 -3.465 -3.208
H -2.089 -3.548 -1.802
H -1.486 -2.272 0.144
H 0.068 -3.104 0.192
H 0.965 0.267 2.539
H 0.816 -1.486 2.584
H -0.637 -0.487 2.559
H 2.673 0.251 -0.079
H 2.703 -1.513 0.055
H 2.139 -0.753 -1.434
H -1.176 -0.006 -2.468
H -1.250 3.556 1.398
H -0.572 2.102 2.130
H 1.043 4.008 2.089
H 0.995 3.981 0.308

Rotational constants (GHz): 0.854, 0.434, 0.332

COC[Si@](C)(CB(O)O)n1cccc1, C8H16BNO3Si:

30
COC[Si@](C)(CB(O)O)n1cccc1 C8H16BNO3Si
C -1.647 -0.313 -3.320
O -1.260 0.360 -2.136
C -0.892 -0.557 -1.100
Si -0.539 0.420 0.479
C -2.141 0.865 1.303
C 0.489 1.907 0.064
B 1.626 1.672 -0.998
O 2.930 1.798 -0.614
O 1.360 1.330 -2.289
N 0.366 -0.635 1.548
C -0.162 -1.662 2.311
C 0.861 -2.376 2.876
C 2.077 -1.775 2.445
C 1.745 -0.721 1.636
H -0.827 -0.927 -3.700
H -1.908 0.443 -4.055
H -2.512 -0.953 -3.131
H -0.008 -1.132 -1.406
H -1.703 -1.278 -0.939
H -2.720 -0.019 1.573
H -1.968 1.447 2.208
H -2.747 1.464 0.622
H 0.887 2.336 0.985
H -0.224 2.627 -0.353
H 3.525 1.611 -1.344
H 0.414 1.169 -2.426
H -1.227 -1.791 2.398
H 0.751 -3.224 3.529
H 3.077 -2.074 2.709
H 2.375 -0.011 1.126

Rotational constants (GHz): 0.749, 0.464, 0.362